Computed conformers of CC(C)/C(CC(F)(F)F)=N/O (isolated molecules, atoms numbered as in the SMILES, hydrogens last, from a machine-learned potential, ±0.004 eV)

| conformer | shape | ΔE (eV) |
| --- | --- | --- |
| 1 | C1-C2-C4-C5 -162°; C2-C4-C5-C6 89°; C4-C5-C6-F7 -62°; C4-N10-O11-H21 180° | 0.000 |
| 2 | C1-C2-C4-C5 58°; C2-C4-C5-C6 -102°; C4-C5-C6-F7 -54°; C4-N10-O11-H21 180° | 0.047 |
| 3 | C1-C2-C4-C5 -62°; C2-C4-C5-C6 104°; C4-C5-C6-F7 177°; C4-N10-O11-H21 -179° | 0.075 |